# Reaction energies, calculated (isolated molecules, 298.15 K, machine-learned potential, ±0.03 eV)

{"reaction": "COc1ccc(-c2ccccc2)[nH]1 + O[N+](=O)[O-] = COc1ccc(-c2ccccc2[N+](=O)[O-])[nH]1 + O", "type": "nitration of the aromatic ring with nitric acid", "reaction_enthalpy_ev": -1.177, "delta_g_ev": -1.094}
{"reaction": "COc1ccc(-c2ccccc2)[nH]1 + ClCl = COc1cc(Cl)c(-c2ccccc2)[nH]1 + Cl", "type": "chlorination of the aromatic ring", "reaction_enthalpy_ev": -1.184, "delta_g_ev": -1.159}
{"reaction": "COc1ccc(-c2ccccc2)[nH]1 + ClCl = ClCOc1ccc(-c2ccccc2)[nH]1 + Cl", "type": "chlorination of a saturated carbon", "reaction_enthalpy_ev": -1.279, "delta_g_ev": -1.236}
{"reaction": "COc1ccc(-c2ccccc2)[nH]1 + ClCl = COc1ccc(-c2cccc(Cl)c2)[nH]1 + Cl", "type": "chlorination of the aromatic ring", "reaction_enthalpy_ev": -1.289, "delta_g_ev": -1.265}
{"reaction": "COc1ccc(-c2ccccc2)[nH]1 + O[N+](=O)[O-] = COc1cc([N+](=O)[O-])c(-c2ccccc2)[nH]1 + O", "type": "nitration of the aromatic ring with nitric acid", "reaction_enthalpy_ev": -1.273, "delta_g_ev": -1.201}
{"reaction": "COc1ccc(C(=O)O)[nH]1 + CN = CNC(=O)c1ccc(OC)[nH]1 + O", "type": "condensation of the acid with methylamine", "reaction_enthalpy_ev": -0.263, "delta_g_ev": -0.257}
{"reaction": "COc1ccc(C(=O)O)[nH]1 + O[N+](=O)[O-] = COc1[nH]c(C(=O)O)cc1[N+](=O)[O-] + O", "type": "nitration of the aromatic ring with nitric acid", "reaction_enthalpy_ev": -1.130, "delta_g_ev": -1.075}
{"reaction": "COc1ccc(C(=O)O)[nH]1 + ClCl = COc1[nH]c(C(=O)O)cc1Cl + Cl", "type": "chlorination of the aromatic ring", "reaction_enthalpy_ev": -1.023, "delta_g_ev": -1.010}
{"reaction": "COc1ccc(C(=O)O)[nH]1 + O[N+](=O)[O-] = COc1cc([N+](=O)[O-])c(C(=O)O)[nH]1 + O", "type": "nitration of the aromatic ring with nitric acid", "reaction_enthalpy_ev": -1.237, "delta_g_ev": -1.144}
{"reaction": "COc1ccc(C(=O)O)[nH]1 + C = COc1ccc(C)[nH]1 + O=CO", "type": "exchange of groups with methane", "reaction_enthalpy_ev": 0.623, "delta_g_ev": 0.513}
{"reaction": "COc1ccc(C(=O)O)[nH]1 + ClCl = O=C(O)c1ccc(OCCl)[nH]1 + Cl", "type": "chlorination of a saturated carbon", "reaction_enthalpy_ev": -1.255, "delta_g_ev": -1.220}
{"reaction": "COc1ccc(C(=O)O)[nH]1 + CO = COC(=O)c1ccc(OC)[nH]1 + O", "type": "esterification with methanol", "reaction_enthalpy_ev": -0.199, "delta_g_ev": -0.152}
{"reaction": "COc1ccc(C(=O)O)[nH]1 + ClCl = COc1cc(Cl)c(C(=O)O)[nH]1 + Cl", "type": "chlorination of the aromatic ring", "reaction_enthalpy_ev": -1.110, "delta_g_ev": -1.090}
{"reaction": "COc1ccc(C(C)=O)[nH]1 + ClCl = COc1ccc(C(=O)CCl)[nH]1 + Cl", "type": "chlorination of a saturated carbon", "reaction_enthalpy_ev": -1.056, "delta_g_ev": -1.015}
{"reaction": "COc1ccc(C(C)=O)[nH]1 + [H][H] = COc1ccc(C(C)O)[nH]1", "type": "hydrogenation of the C=O bond", "reaction_enthalpy_ev": -0.285, "delta_g_ev": 0.101}
{"reaction": "COc1ccc(C(C)=O)[nH]1 + CN = CN=C(C)c1ccc(OC)[nH]1 + O", "type": "imine formation with methylamine", "reaction_enthalpy_ev": 0.011, "delta_g_ev": 0.066}
{"reaction": "COc1ccc(C(C)=O)[nH]1 + C#N = COc1ccc(C(C)(O)C#N)[nH]1", "type": "addition of hydrogen cyanide to the carbonyl group", "reaction_enthalpy_ev": -0.096, "delta_g_ev": 0.405}
{"reaction": "COc1ccc(C(C)=O)[nH]1 + O = COc1ccc(C(C)(O)O)[nH]1", "type": "hydration of the carbonyl group", "reaction_enthalpy_ev": 0.105, "delta_g_ev": 0.626}
{"reaction": "COc1ccc(C(C)=O)[nH]1 + O[N+](=O)[O-] = COc1cc([N+](=O)[O-])c(C(C)=O)[nH]1 + O", "type": "nitration of the aromatic ring with nitric acid", "reaction_enthalpy_ev": -1.122, "delta_g_ev": -1.027}
{"reaction": "COc1ccc(C(C)=O)[nH]1 + NO = COc1ccc(C(C)=NO)[nH]1 + O", "type": "oxime formation", "reaction_enthalpy_ev": -0.384, "delta_g_ev": -0.287}
{"reaction": "COc1ccc(C(C)=O)[nH]1 + ClCl = COc1cc(Cl)c(C(C)=O)[nH]1 + Cl", "type": "chlorination of the aromatic ring", "reaction_enthalpy_ev": -1.168, "delta_g_ev": -1.121}
{"reaction": "COc1ccc(C(N)=O)[nH]1 + C = COc1ccc(C)[nH]1 + NC=O", "type": "exchange of groups with methane", "reaction_enthalpy_ev": 0.579, "delta_g_ev": 0.461}
{"reaction": "COc1ccc(C(N)=O)[nH]1 + ClCl = COc1cc(Cl)c(C(N)=O)[nH]1 + Cl", "type": "chlorination of the aromatic ring", "reaction_enthalpy_ev": -1.242, "delta_g_ev": -1.224}
{"reaction": "COc1ccc(C(N)=O)[nH]1 + O = COc1ccc(C(=O)O)[nH]1 + N", "type": "hydrolysis of the C(=O)-N bond", "reaction_enthalpy_ev": 0.027, "delta_g_ev": 0.045}
{"reaction": "COc1ccc(C(N)=O)[nH]1 + O[N+](=O)[O-] = COc1cc([N+](=O)[O-])c(C(N)=O)[nH]1 + O", "type": "nitration of the aromatic ring with nitric acid", "reaction_enthalpy_ev": -1.369, "delta_g_ev": -1.276}
{"reaction": "COc1ccc(C(N)=O)[nH]1 + ClCl = COc1[nH]c(C(N)=O)cc1Cl + Cl", "type": "chlorination of the aromatic ring", "reaction_enthalpy_ev": -1.037, "delta_g_ev": -1.031}
{"reaction": "COc1ccc(C(N)=O)[nH]1 + ClCl = NC(=O)c1ccc(OCCl)[nH]1 + Cl", "type": "chlorination of a saturated carbon", "reaction_enthalpy_ev": -1.267, "delta_g_ev": -1.232}
{"reaction": "COc1ccc(C(N)=O)[nH]1 + O[N+](=O)[O-] = COc1[nH]c(C(N)=O)cc1[N+](=O)[O-] + O", "type": "nitration of the aromatic ring with nitric acid", "reaction_enthalpy_ev": -1.186, "delta_g_ev": -1.140}
{"reaction": "COc1ccc(NC(C)=O)[nH]1 + ClCl = COc1[nH]c(NC(C)=O)cc1Cl + Cl", "type": "chlorination of the aromatic ring", "reaction_enthalpy_ev": -1.054, "delta_g_ev": -1.038}
{"reaction": "COc1ccc(NC(C)=O)[nH]1 + O[N+](=O)[O-] = COc1cc([N+](=O)[O-])c(NC(C)=O)[nH]1 + O", "type": "nitration of the aromatic ring with nitric acid", "reaction_enthalpy_ev": -1.652, "delta_g_ev": -1.563}
{"reaction": "COc1ccc(NC(C)=O)[nH]1 + O[N+](=O)[O-] = COc1[nH]c(NC(C)=O)cc1[N+](=O)[O-] + O", "type": "nitration of the aromatic ring with nitric acid", "reaction_enthalpy_ev": -1.275, "delta_g_ev": -1.211}
{"reaction": "COc1ccc(NC(C)=O)[nH]1 + O = CC(=O)O + COc1ccc(N)[nH]1", "type": "hydrolysis of the C(=O)-N bond", "reaction_enthalpy_ev": 0.245, "delta_g_ev": 0.151}
{"reaction": "COc1ccc(NC(C)=O)[nH]1 + C = CC + COc1ccc(NC=O)[nH]1", "type": "exchange of groups with methane", "reaction_enthalpy_ev": 0.388, "delta_g_ev": 0.380}
{"reaction": "COc1ccc(NC(C)=O)[nH]1 + ClCl = COc1cc(Cl)c(NC(C)=O)[nH]1 + Cl", "type": "chlorination of the aromatic ring", "reaction_enthalpy_ev": -1.243, "delta_g_ev": -1.227}
{"reaction": "COc1ccc(NC(C)=O)[nH]1 + ClCl = COc1ccc(NC(=O)CCl)[nH]1 + Cl", "type": "chlorination of a saturated carbon", "reaction_enthalpy_ev": -1.165, "delta_g_ev": -1.110}
{"reaction": "COc1ccc(NC(C)=O)[nH]1 + ClCl = CC(=O)Nc1ccc(OCCl)[nH]1 + Cl", "type": "chlorination of a saturated carbon", "reaction_enthalpy_ev": -1.294, "delta_g_ev": -1.255}
{"reaction": "COc1ccc(OC(C)=O)[nH]1 + C = CC + COc1ccc(OC=O)[nH]1", "type": "exchange of groups with methane", "reaction_enthalpy_ev": 0.442, "delta_g_ev": 0.435}
{"reaction": "COc1ccc(OC(C)=O)[nH]1 + O = CC(=O)O + COc1ccc(O)[nH]1", "type": "hydrolysis of the C(=O)-O bond", "reaction_enthalpy_ev": 0.005, "delta_g_ev": -0.075}
{"reaction": "COc1ccc(OC(C)=O)[nH]1 + O[N+](=O)[O-] = COc1cc([N+](=O)[O-])c(OC(C)=O)[nH]1 + O", "type": "nitration of the aromatic ring with nitric acid", "reaction_enthalpy_ev": -1.298, "delta_g_ev": -1.221}
{"reaction": "COc1ccc(OC(C)=O)[nH]1 + O[N+](=O)[O-] = COc1[nH]c(OC(C)=O)cc1[N+](=O)[O-] + O", "type": "nitration of the aromatic ring with nitric acid", "reaction_enthalpy_ev": -1.243, "delta_g_ev": -1.179}
{"reaction": "COc1ccc(OC(C)=O)[nH]1 + ClCl = COc1ccc(OC(=O)CCl)[nH]1 + Cl", "type": "chlorination of a saturated carbon", "reaction_enthalpy_ev": -0.974, "delta_g_ev": -0.936}
{"reaction": "COc1ccc(OC(C)=O)[nH]1 + ClCl = CC(=O)Oc1ccc(OCCl)[nH]1 + Cl", "type": "chlorination of a saturated carbon", "reaction_enthalpy_ev": -1.279, "delta_g_ev": -1.248}
{"reaction": "COc1ccc(OC(C)=O)[nH]1 + ClCl = COc1[nH]c(OC(C)=O)cc1Cl + Cl", "type": "chlorination of the aromatic ring", "reaction_enthalpy_ev": -1.044, "delta_g_ev": -1.028}
{"reaction": "COc1ccc(OC(C)=O)[nH]1 + ClCl = COc1cc(Cl)c(OC(C)=O)[nH]1 + Cl", "type": "chlorination of the aromatic ring", "reaction_enthalpy_ev": -1.150, "delta_g_ev": -1.132}
{"reaction": "CS(=O)(=O)c1ccc(Br)[nH]1 + ClCl = O=S(=O)(CCl)c1ccc(Br)[nH]1 + Cl", "type": "chlorination of a saturated carbon", "reaction_enthalpy_ev": -1.018, "delta_g_ev": -0.986}
{"reaction": "CS(=O)(=O)c1ccc(Br)[nH]1 + ClCl = CS(=O)(=O)c1cc(Cl)c(Br)[nH]1 + Cl", "type": "chlorination of the aromatic ring", "reaction_enthalpy_ev": -1.114, "delta_g_ev": -1.093}
{"reaction": "CS(=O)(=O)c1ccc(Br)[nH]1 + ClCl = CS(=O)(=O)c1[nH]c(Br)cc1Cl + Cl", "type": "chlorination of the aromatic ring", "reaction_enthalpy_ev": -1.109, "delta_g_ev": -1.084}
{"reaction": "CS(=O)(=O)c1ccc(Br)[nH]1 + Cl = CS(=O)(=O)c1ccc(Cl)[nH]1 + Br", "type": "exchange of bromine for chlorine", "reaction_enthalpy_ev": 0.050, "delta_g_ev": 0.048}
{"reaction": "CS(=O)(=O)c1ccc(Br)[nH]1 + O[N+](=O)[O-] = CS(=O)(=O)c1[nH]c(Br)cc1[N+](=O)[O-] + O", "type": "nitration of the aromatic ring with nitric acid", "reaction_enthalpy_ev": -1.107, "delta_g_ev": -1.027}
{"reaction": "CS(=O)(=O)c1ccc(Br)[nH]1 + O[N+](=O)[O-] = CS(=O)(=O)c1cc([N+](=O)[O-])c(Br)[nH]1 + O", "type": "nitration of the aromatic ring with nitric acid", "reaction_enthalpy_ev": -1.087, "delta_g_ev": -1.023}
{"reaction": "CS(=O)(=O)c1ccc(C#N)[nH]1 + O[N+](=O)[O-] = CS(=O)(=O)c1cc([N+](=O)[O-])c(C#N)[nH]1 + O", "type": "nitration of the aromatic ring with nitric acid", "reaction_enthalpy_ev": -1.004, "delta_g_ev": -0.946}
{"reaction": "CS(=O)(=O)c1ccc(C#N)[nH]1 + C = C#N + Cc1ccc(S(C)(=O)=O)[nH]1", "type": "exchange of groups with methane", "reaction_enthalpy_ev": 0.223, "delta_g_ev": 0.183}
{"reaction": "CS(=O)(=O)c1ccc(C#N)[nH]1 + O = CS(=O)(=O)c1ccc(C(N)=O)[nH]1", "type": "addition of water to the C≡N bond", "reaction_enthalpy_ev": -0.976, "delta_g_ev": -0.494}
{"reaction": "CS(=O)(=O)c1ccc(C#N)[nH]1 + O[N+](=O)[O-] = CS(=O)(=O)c1[nH]c(C#N)cc1[N+](=O)[O-] + O", "type": "nitration of the aromatic ring with nitric acid", "reaction_enthalpy_ev": -1.047, "delta_g_ev": -0.968}
{"reaction": "CS(=O)(=O)c1ccc(C#N)[nH]1 + ClCl = N#Cc1ccc(S(=O)(=O)CCl)[nH]1 + Cl", "type": "chlorination of a saturated carbon", "reaction_enthalpy_ev": -1.000, "delta_g_ev": -0.971}
{"reaction": "CS(=O)(=O)c1ccc(C#N)[nH]1 + ClCl = CS(=O)(=O)c1[nH]c(C#N)cc1Cl + Cl", "type": "chlorination of the aromatic ring", "reaction_enthalpy_ev": -1.084, "delta_g_ev": -1.058}
{"reaction": "CS(=O)(=O)c1ccc(C#N)[nH]1 + ClCl = CS(=O)(=O)c1cc(Cl)c(C#N)[nH]1 + Cl", "type": "chlorination of the aromatic ring", "reaction_enthalpy_ev": -1.086, "delta_g_ev": -1.067}